Calculated forces (eV/Å, ±0.009) and positions (Å), distorted molecules. Atoms in the order of the SMILES, hydrogens last

CS[C@H]1[C@H]2C[C@H]21:

Energy above the relaxed shape: 0.678 eV

C1: force (-0.048, -0.002, 0.008); at (-2.155, 0.790, 0.548)
S2: force (0.006, -0.254, -0.026); at (-0.680, 1.556, -0.143)
C3: force (0.372, -1.563, 0.376); at (0.541, 0.435, 0.541)
C4: force (-0.300, 9.322, -6.174); at (0.684, -1.090, 0.161)
C5: force (0.199, -0.947, 1.433); at (1.045, -0.751, -1.337)
C6: force (-1.078, -1.332, 0.518); at (1.727, 0.023, -0.257)
H7: force (0.007, 0.000, -0.008); at (-2.146, 0.832, 1.635)
H8: force (0.025, 0.030, 0.000); at (-2.229, -0.245, 0.218)
H9: force (0.009, 0.002, 0.008); at (-3.013, 1.347, 0.179)
H10: force (0.019, 0.202, 0.033); at (0.726, 0.599, 1.597)
H11: force (0.864, -5.564, 3.858); at (0.774, -1.868, 0.692)
H12: force (-0.165, -0.102, 0.210); at (0.342, -0.236, -1.981)
H13: force (0.069, 0.090, -0.172); at (1.632, -1.527, -1.812)
H14: force (0.019, 0.118, -0.064); at (2.763, 0.031, 0.032)

O=C(O)NC(=O)NCCO:

Energy above the relaxed shape: 0.309 eV

O1: force (-0.027, -0.004, 0.032); at (2.548, -1.031, -0.513)
C2: force (-0.001, 0.010, -0.013); at (2.224, -0.350, -1.460)
O3: force (0.011, -0.020, 0.015); at (3.043, -0.073, -2.488)
N4: force (-0.044, 0.064, -0.083); at (1.014, 0.242, -1.653)
C5: force (0.340, 0.062, -0.301); at (-0.118, 0.201, -0.818)
O6: force (0.034, -0.032, 0.049); at (-1.123, 0.787, -1.190)
N7: force (-0.155, 0.674, -0.932); at (0.017, -0.480, 0.324)
C8: force (2.191, -2.916, 3.806); at (-1.137, -0.626, 1.161)
C9: force (-0.343, 0.748, -0.402); at (-1.650, 0.578, 1.879)
O10: force (-0.299, 0.441, 0.084); at (-2.639, 1.216, 1.108)
H11: force (-0.008, 0.013, -0.012); at (3.875, -0.518, -2.293)
H12: force (0.015, -0.021, 0.016); at (0.880, 0.786, -2.490)
H13: force (-0.082, -0.086, 0.181); at (0.906, -0.929, 0.484)
H14: force (-0.914, 1.389, -1.619); at (-0.719, -1.352, 2.017)
H15: force (-0.792, -0.181, -0.770); at (-1.911, -1.204, 0.723)
H16: force (0.062, -0.145, -0.108); at (-2.127, 0.307, 2.821)
H17: force (0.024, -0.007, 0.037); at (-0.816, 1.251, 2.106)
H18: force (-0.011, 0.008, 0.023); at (-2.304, 1.263, 0.203)

C=CCc1cc(S)n[nH]1:

Energy above the relaxed shape: 3.207 eV

C1: force (2.868, -3.826, 2.987); at (-3.037, -0.031, 0.527)
C2: force (-3.650, 2.624, -2.688); at (-1.756, -0.209, 1.077)
C3: force (5.199, -10.049, 7.150); at (-0.740, 0.898, 0.873)
C4: force (-7.837, -1.910, -3.622); at (0.466, 0.291, 0.180)
C5: force (9.552, 2.878, 2.341); at (1.717, 0.394, 0.233)
C6: force (-7.771, -0.123, 0.938); at (2.443, -0.230, -0.891)
S7: force (1.577, 0.052, -0.126); at (4.067, -0.381, -1.242)
N8: force (1.670, -0.988, -1.379); at (1.386, -0.748, -1.619)
N9: force (10.510, 4.743, 6.734); at (0.180, -0.525, -1.056)
H10: force (-0.663, 1.832, -1.136); at (-3.293, 0.821, 0.020)
H11: force (0.432, 1.029, -0.404); at (-3.760, -0.862, 0.704)
H12: force (0.453, -0.688, 0.509); at (-1.522, -1.099, 1.591)
H13: force (-0.660, 0.459, -1.601); at (-0.340, 1.070, 1.948)
H14: force (-3.422, 8.160, -4.273); at (-1.030, 1.665, 0.472)
H15: force (-1.501, -1.696, -1.604); at (2.301, 1.074, 1.015)
H16: force (0.119, -0.309, -0.461); at (3.802, -1.145, -2.287)
H17: force (-6.875, -2.186, -3.366); at (-0.621, -0.736, -1.373)

CC(=O)N/C=C/C(=O)CS(C)(=O)=O:

Energy above the relaxed shape: 0.403 eV

C1: force (0.797, 1.221, -1.575); at (-1.290, -0.470, -2.959)
C2: force (-0.785, -0.430, -1.120); at (0.124, -0.007, -3.380)
O3: force (-0.348, -0.164, 1.081); at (0.435, 0.292, -4.524)
N4: force (0.247, 0.432, -0.189); at (1.086, 0.016, -2.391)
C5: force (0.875, -0.504, 3.006); at (0.860, -0.223, -1.087)
C6: force (-0.958, 0.539, -3.522); at (1.808, -0.068, -0.057)
C7: force (-1.100, -0.603, 0.640); at (1.532, -0.251, 1.319)
O8: force (0.772, 0.392, 0.489); at (2.259, 0.118, 2.213)
C9: force (-0.419, -1.472, -1.157); at (0.240, -0.957, 1.746)
S10: force (-1.336, -1.493, 1.006); at (-1.165, 0.092, 1.927)
C11: force (-1.530, -0.506, 1.886); at (-0.616, 1.311, 3.031)
O12: force (0.945, 0.416, -0.092); at (-2.223, -0.676, 2.551)
O13: force (-0.016, 0.912, -1.352); at (-1.464, 0.667, 0.669)
H14: force (0.240, -0.135, 0.428); at (-1.906, -0.386, -3.868)
H15: force (-0.008, -0.664, 0.348); at (-1.281, -1.477, -2.611)
H16: force (-0.231, 0.063, 0.423); at (-1.672, 0.208, -2.215)
H17: force (0.081, -0.076, 0.019); at (1.971, 0.397, -2.691)
H18: force (0.498, 0.203, -0.252); at (-0.144, -0.574, -0.831)
H19: force (-0.050, -0.256, 0.412); at (2.746, 0.404, -0.355)
H20: force (0.442, 1.214, 1.056); at (-0.106, -1.774, 1.014)
H21: force (0.229, -0.075, 0.056); at (0.374, -1.413, 2.721)
H22: force (-0.022, 0.218, -0.722); at (-0.341, 0.847, 3.999)
H23: force (1.567, 0.938, -0.729); at (0.157, 1.859, 2.614)
H24: force (0.111, -0.169, -0.142); at (-1.478, 1.964, 3.210)

O=C(O)CCCS:

Energy above the relaxed shape: 1.635 eV

O1: force (-3.260, 2.660, -0.885); at (0.574, -2.169, 0.121)
C2: force (3.009, -9.550, 2.581); at (-0.519, -1.577, -0.167)
O3: force (-1.436, 8.747, -1.687); at (-1.667, -2.375, -0.059)
C4: force (-0.800, 7.652, -0.841); at (-0.700, -0.342, -0.684)
C5: force (1.541, 0.451, 1.658); at (0.540, 0.580, -0.665)
C6: force (-2.903, -4.078, 1.608); at (1.072, 1.038, 0.749)
S7: force (0.273, -0.980, 0.252); at (-0.157, 1.966, 1.732)
H8: force (2.400, -6.838, 1.434); at (-1.433, -3.191, 0.086)
H9: force (-0.170, -0.779, -0.411); at (-1.079, -0.281, -1.692)
H10: force (0.408, -0.808, -0.116); at (-1.492, 0.238, -0.137)
H11: force (0.313, -0.326, -0.452); at (1.379, 0.064, -1.094)
H12: force (-0.796, 0.118, -0.903); at (0.451, 1.526, -1.165)
H13: force (0.394, 1.456, -0.951); at (1.080, 0.057, 1.375)
H14: force (1.166, 0.716, -0.588); at (2.029, 1.449, 0.875)
H15: force (-0.139, 1.559, -0.700); at (-0.019, 3.011, 0.997)

C[C@H]1O[C@H]1Br:

Energy above the relaxed shape: 2.957 eV

C1: force (-2.503, -1.513, 8.380); at (-0.450, -1.009, -0.602)
C2: force (-11.809, -6.335, 2.150); at (0.126, -0.038, 0.488)
O3: force (6.108, 2.293, 0.408); at (1.330, 0.023, 0.822)
C4: force (2.756, -2.254, -5.188); at (0.503, 1.257, 0.370)
Br5: force (0.321, -0.070, 0.350); at (0.761, 1.952, -1.397)
H6: force (-0.731, 0.810, -0.086); at (-1.509, -0.936, -0.706)
H7: force (0.683, 0.775, -0.684); at (-0.374, -2.043, -0.181)
H8: force (3.967, 0.897, -7.324); at (0.007, -0.811, -1.390)
H9: force (1.922, 0.811, -2.596); at (-0.691, -0.274, 1.548)
H10: force (-0.714, 4.588, 4.588); at (0.362, 1.967, 0.986)